**Computed conformers (gas phase, atoms numbered as in the SMILES, hydrogens last, ±0.1 kcal/mol)**

**COCc1cccc([C@H]2CO2)c1**

conformer: shape, ΔE (kcal/mol)
- 1: C1-O2-C3-C4 69°; O2-C3-C4-C5 43°; C7-C8-C9-C10 132°, 0.00
- 2: C1-O2-C3-C4 69°; O2-C3-C4-C5 -140°; C7-C8-C9-C10 -48°, 0.01
- 3: C1-O2-C3-C4 -67°; O2-C3-C4-C5 130°; C7-C8-C9-C10 -48°, 0.05
- 4: C1-O2-C3-C4 -67°; O2-C3-C4-C5 -52°; C7-C8-C9-C10 131°, 0.09
- 5: C1-O2-C3-C4 -69°; O2-C3-C4-C5 144°; C7-C8-C9-C10 133°, 0.23

**COCc1cccc(CN)c1**

- 1: C1-O2-C3-C4 68°; O2-C3-C4-C5 -130°; C7-C8-C9-N10 91°; C8-C9-N10-H22 -57°, 0.00
- 2: C1-O2-C3-C4 69°; O2-C3-C4-C5 -135°; C7-C8-C9-N10 -90°; C8-C9-N10-H22 58°, 0.02
- 3: C1-O2-C3-C4 -69°; O2-C3-C4-C5 -44°; C7-C8-C9-N10 -90°; C8-C9-N10-H22 58°, 0.06
- 4: C1-O2-C3-C4 -68°; O2-C3-C4-C5 -49°; C7-C8-C9-N10 -37°; C8-C9-N10-H22 177°, 0.15
- 5: C1-O2-C3-C4 -178°; O2-C3-C4-C5 -150°; C7-C8-C9-N10 -90°; C8-C9-N10-H22 -58°, 0.55

**COCc1cccc(NC(C)=O)c1**

- 1: C1-O2-C3-C4 69°; O2-C3-C4-C5 -136°; C7-C8-N9-C10 2°; C8-N9-C10-C11 177°, 0.00
- 2: C1-O2-C3-C4 70°; O2-C3-C4-C5 38°; C7-C8-N9-C10 -178°; C8-N9-C10-C11 -180°, 0.12
- 3: C1-O2-C3-C4 -180°; O2-C3-C4-C5 -179°; C7-C8-N9-C10 -3°; C8-N9-C10-C11 -178°, 0.24
- 4: C1-O2-C3-C4 68°; O2-C3-C4-C5 46°; C7-C8-N9-C10 -2°; C8-N9-C10-C11 -177°, 0.45
- 5: C1-O2-C3-C4 177°; O2-C3-C4-C5 -19°; C7-C8-N9-C10 -176°; C8-N9-C10-C11 176°, 0.55

**COCc1cccc(Oc2ccccc2)c1**

- 1: C1-O2-C3-C4 -69°; O2-C3-C4-C5 144°; C7-C8-O9-C10 -145°; C8-O9-C10-C11 -139°, 0.00
- 2: C1-O2-C3-C4 -68°; O2-C3-C4-C5 -45°; C7-C8-O9-C10 -141°; C8-O9-C10-C11 -143°, 0.17
- 3: C1-O2-C3-C4 68°; O2-C3-C4-C5 -139°; C7-C8-O9-C10 -45°; C8-O9-C10-C11 -38°, 0.22
- 4: C1-O2-C3-C4 -68°; O2-C3-C4-C5 -47°; C7-C8-O9-C10 -48°; C8-O9-C10-C11 150°, 0.25
- 5: C1-O2-C3-C4 -69°; O2-C3-C4-C5 -48°; C7-C8-O9-C10 104°; C8-O9-C10-C11 -11°, 0.35

**COc1ccc(-c2cccc(B(O)O)c2)cc1**

- 1: C1-O2-C3-C4 179°; C5-C6-C7-C8 38°; C10-C11-B12-O13 178°; C11-B12-O13-H26 0°; C11-B12-O14-H27 180°, 0.00
- 2: C1-O2-C3-C4 179°; C5-C6-C7-C8 -38°; C10-C11-B12-O13 0°; C11-B12-O13-H26 180°; C11-B12-O14-H27 -180°, 2.07
- 3: C1-O2-C3-C4 -179°; C5-C6-C7-C8 143°; C10-C11-B12-O13 0°; C11-B12-O13-H26 -179°; C11-B12-O14-H27 -180°, 2.07
- 4: C1-O2-C3-C4 179°; C5-C6-C7-C8 -141°; C10-C11-B12-O13 -27°; C11-B12-O13-H26 -5°; C11-B12-O14-H27 -5°, 2.51

**COc1ccc(-c2cccc(C#N)c2)cc1**

- 1: C1-O2-C3-C4 180°; C5-C6-C7-C8 38°, 0.00
- 2: C1-O2-C3-C4 179°; C5-C6-C7-C8 141°, 0.07